Reaction energies (computed, isolated molecules, 298.15 K, ±0.6 kcal/mol):

reaction	ΔH (kcal/mol)	Gibbs energy of reaction (kcal/mol)
CC(C)OC(=O)CS + ClCl (chlorine) → CC(C)(Cl)OC(=O)CS + Cl (hydrogen chloride)	-28.5	-27.4
CC(C)OC(=O)CS + ClCl (chlorine) → CC(CCl)OC(=O)CS + Cl (hydrogen chloride)	-26.9	-26.2
CC(C)OC(=O)CS + C (methane) → CC(=O)OC(C)C + CS (methanethiol)	1.1	-1.4
CC(C)OC(=O)CS + O (water) → CC(C)O (2-propanol) + O=C(O)CS	5.1	3.3
CCC(=O)OC(C)C + O (water) → CC(C)O (2-propanol) + CCC(=O)O (propionic acid)	4.3	2.8
CCC(=O)OC(C)C + ClCl (chlorine) → CC(C)OC(=O)CCCl + Cl (hydrogen chloride)	-27.8	-27.4
CCC(=O)OC(C)C + ClCl (chlorine) → CC(C)OC(=O)C(C)Cl + Cl (hydrogen chloride)	-26.8	-26.0
CCC(=O)OC(C)C + C (methane) → CC(C)OC=O + CCC (propane)	9.9	8.6
CSCC(=O)OC(C)C + O (water) → CC(C)O (2-propanol) + CSCC(=O)O	5.2	3.5
CSCC(=O)OC(C)C + C (methane) → CC (ethane) + CCOC(=O)CSC	6.7	5.7
CSCC(=O)OC(C)C + ClCl (chlorine) → CSCC(=O)OC(C)(C)Cl + Cl (hydrogen chloride)	-28.6	-27.3
CSCC(=O)OC(C)C + C (methane) → CC(C)OC=O + CCSC	8.8	6.5